Geometry of CO/C(CCC#N)=N/CC(C)(C)C, C10H18N2O, calculated (gas phase, Å, at the energy minimum)

Rotational constants (GHz): 0.967, 0.562, 0.431

31
CO/C(CCC#N)=N/CC(C)(C)C C10H18N2O
C -0.09 -2.81 0.48
H 1.38 0.30 0.31
H -2.92 0.32 -0.81
H 0.84 -0.60 1.74
C -0.06 2.45 1.00
H 0.75 4.24 0.08
H 2.97 -1.40 -0.32
H -3.31 0.04 0.89
H 0.14 -3.00 1.53
C -0.98 1.30 0.67
H 2.48 -3.10 -0.43
C 0.54 -1.52 -1.57
H -0.53 3.03 1.80
N 1.42 2.11 -2.12
H 0.71 -2.44 -2.13
H -0.80 3.72 -0.58
C 0.64 -0.42 0.67
C 0.16 3.37 -0.20
H 2.53 -2.29 1.14
C 0.83 -1.73 -0.09
H 0.89 2.07 1.37
H -0.50 -1.22 -1.71
C 0.86 2.68 -1.29
H -1.13 -2.50 0.40
N -0.73 0.07 0.53
C 2.29 -2.15 0.09
H 0.04 -3.74 -0.07
H -4.14 1.36 -0.00
O -2.24 1.78 0.50
H 1.17 -0.73 -1.99
C -3.21 0.81 0.12